## Enthalpies of isomers (computed, isolated molecules, 298.15 K)

### C11H14O2S (±0.6 kcal/mol)

isomer,enthalpy above the lowest of these (kcal/mol)
CSCC(=O)OCc1ccc(C)cc1,0.0
CSCC(=O)OCCc1ccccc1,0.6
O=C(CCc1ccccc1)SCCO,1.7
CCC(=O)SCc1ccc(OC)cc1,10.0
CCCSC(=O)COc1ccccc1,12.0
COCSC(=O)Cc1ccc(C)cc1,12.9
Cc1ccc(CC(=S)OCCO)cc1,15.0
COCCSC(=O)Cc1ccccc1,15.1
OCCOC(=S)CCc1ccccc1,15.3
Cc1ccc(COC(=S)CCO)cc1,16.3
OCCCC(=S)OCc1ccccc1,18.0
C=CS(=O)(=O)CCc1ccc(C)cc1,24.9

### C9H17FN2O (±0.2 kcal/mol)

isomer,enthalpy above the lowest of these (kcal/mol)
CN[C@]1(F)C[C@@H](N)CCC[C@H]1C=O,0.0
CN[C@]1(F)C[C@H](N)CCC[C@@H]1C=O,0.5
CN[C@]1(F)C[C@@H](N)CCC[C@@H]1C=O,1.2
CN[C@]1(F)C[C@H](N)CCC[C@H]1C=O,2.0

### C8H12O3 (±0.2 kcal/mol)

isomer,enthalpy above the lowest of these (kcal/mol)
CO[C@H](C=O)/C=C/CC(C)=O,0.0
CO[C@H](C=O)/C=C\CC(C)=O,0.8

### C11H18F2N2 (±0.7 kcal/mol)

isomer,enthalpy above the lowest of these (kcal/mol)
C=CN[C@H]1CC(F)(F)[C@@H]2CCCC[C@@]21N,0.0
CCN1C[C@H](N(C)C)C[C@H]1C#CC(F)F,63.6

### C20H25NO2S (±0.3 kcal/mol)

isomer,enthalpy above the lowest of these (kcal/mol)
O=S(=O)(N[C@H]1CCCC[C@H]2CCC[C@@H]21)c1cccc2ccccc12,0.0
O=S(=O)(N[C@H]1CCCC[C@H]2CCC[C@H]21)c1cccc2ccccc12,0.5
O=S(=O)(N[C@H]1CCCC[C@@H]2CCC[C@@H]21)c1cccc2ccccc12,0.5
O=S(=O)(N[C@H]1CCCC[C@@H]2CCC[C@H]21)c1cccc2ccccc12,0.8

### C12H11NO (±0.2 kcal/mol)

isomer,enthalpy above the lowest of these (kcal/mol)
N#Cc1ccc([C@H]2O[C@@H]2C2CC2)cc1,0.0
N#Cc1ccc([C@H]2O[C@H]2C2CC2)cc1,1.2

### C10H15N (±0.2 kcal/mol)

isomer,enthalpy above the lowest of these (kcal/mol)
C=C(C)/N=C/C=C/C1CCC1,0.0
C=C(C)/N=C/C=C\C1CCC1,1.8
C=C(C)/N=C\C=C\C1CCC1,2.5
C=C(C)/N=C\C=C/C1CCC1,4.6

### C11H20O (±0.2 kcal/mol)

isomer,enthalpy above the lowest of these (kcal/mol)
COC/C=C(\C1CC1)C(C)(C)C,0.0
COC/C=C(/C1CC1)C(C)(C)C,1.5